# Enthalpies of isomers, computed (isolated molecules, 298.15 K)

## C9H11F3O4 (±3 kJ/mol)

{"isomer": "O=C(COC(F)(F)F)OC(=O)CC1CCC1", "delta_h_relative_to_the_lowest_isomer_listed_kj_per_mol": 56.2}
{"isomer": "COC(=O)[C@H]1C[C@@H](C=O)C[C@@H]1OC(F)(F)F", "delta_h_relative_to_the_lowest_isomer_listed_kj_per_mol": 0.0}
{"isomer": "C=C[C@H](OC/C=C\\OC(C)=O)OC(F)(F)F", "delta_h_relative_to_the_lowest_isomer_listed_kj_per_mol": 128.5}
{"isomer": "COC(Cc1ccco1)(OC)OC(F)(F)F", "delta_h_relative_to_the_lowest_isomer_listed_kj_per_mol": 125.4}

## C10H17BO5 (±1.1 kJ/mol)

{"isomer": "O=C(O)[C@H]1CCCC[C@@H](C(=O)CB(O)O)C1", "delta_h_relative_to_the_lowest_isomer_listed_kj_per_mol": 0.0}
{"isomer": "O=C(O)[C@H]1CCCC[C@H](C(=O)CB(O)O)C1", "delta_h_relative_to_the_lowest_isomer_listed_kj_per_mol": 3.4}

## C7H11NO2S (±0.9 kJ/mol)

{"isomer": "C=C[C@H](S/C=C\\CN)C(=O)O", "delta_h_relative_to_the_lowest_isomer_listed_kj_per_mol": 1.1}
{"isomer": "C=C[C@H](S/C=C/CN)C(=O)O", "delta_h_relative_to_the_lowest_isomer_listed_kj_per_mol": 0.0}